# Isomers of C11H14N2O2 (computed, gas phase, 298.15 K, from a machine-learned potential, ±0.2 kcal/mol)

isomer: ΔH relative to the lowest isomer listed (kcal/mol)
NC[C@H](O)/C=C\C(=O)c1ccc(N)cc1: 0.9
NC[C@H](O)/C=C/C(=O)c1ccc(N)cc1: 0.0